Conformers, calculated (gas phase, atoms numbered as in the SMILES, hydrogens last, ±0.4 kJ/mol):

CC/C(=N\CCc1ccccc1)OC:

| conformer | shape | energy above the lowest (kJ/mol) |
| --- | --- | --- |
| 1 | C1-C2-C3-N4 88°; C3-N4-C5-C6 105°; N4-C5-C6-C7 -69°; C5-C6-C7-C8 87°; C2-C3-O13-C14 177° | 0.00 |
| 2 | C1-C2-C3-N4 126°; C3-N4-C5-C6 99°; N4-C5-C6-C7 -66°; C5-C6-C7-C8 90°; C2-C3-O13-C14 -179° | 1.25 |
| 3 | C1-C2-C3-N4 -91°; C3-N4-C5-C6 -98°; N4-C5-C6-C7 -177°; C5-C6-C7-C8 -94°; C2-C3-O13-C14 -177° | 6.55 |
| 4 | C1-C2-C3-N4 93°; C3-N4-C5-C6 95°; N4-C5-C6-C7 177°; C5-C6-C7-C8 86°; C2-C3-O13-C14 177° | 6.68 |
| 5 | C1-C2-C3-N4 149°; C3-N4-C5-C6 176°; N4-C5-C6-C7 179°; C5-C6-C7-C8 92°; C2-C3-O13-C14 -178° | 10.32 |

CC(=O)N1CC[C@@]2(OC(F)(F)F)[C@@H]([N+](=O)[O-])[C@@]12N:

| conformer | shape | energy above the lowest (kJ/mol) |
| --- | --- | --- |
| 1 | C1-C2-N4-C5 19°; C6-C7-O8-C9 79°; C7-O8-C9-F10 -56°; C7-C13-N14-O15 32°; C13-C17-N18-H27 92° | 0.00 |
| 2 | C1-C2-N4-C5 20°; C6-C7-O8-C9 81°; C7-O8-C9-F10 64°; C7-C13-N14-O15 123°; C13-C17-N18-H27 99°; hydrogen bond N18-H···O3 2.19 Å | 6.24 |
| 3 | C1-C2-N4-C5 20°; C6-C7-O8-C9 -57°; C7-O8-C9-F10 83°; C7-C13-N14-O15 123°; C13-C17-N18-H27 -147°; hydrogen bond N18-H···O3 2.21 Å | 8.55 |
| 4 | C1-C2-N4-C5 -165°; C6-C7-O8-C9 81°; C7-O8-C9-F10 64°; C7-C13-N14-O15 -46°; C13-C17-N18-H27 86° | 14.66 |
| 5 | C1-C2-N4-C5 -174°; C6-C7-O8-C9 -58°; C7-O8-C9-F10 89°; C7-C13-N14-O15 -46°; C13-C17-N18-H27 83° | 18.75 |

CC(=O)N1CC[C@@]2(OC(F)(F)F)[C@H]([N+](=O)[O-])[C@@]12N:

| conformer | shape | energy above the lowest (kJ/mol) |
| --- | --- | --- |
| 1 | C1-C2-N4-C5 -168°; C6-C7-O8-C9 71°; C7-O8-C9-F10 50°; C7-C13-N14-O15 -46°; C13-C17-N18-H27 -28°; hydrogen bond N18-H···O15 2.07 Å | 0.00 |
| 2 | C1-C2-N4-C5 -169°; C6-C7-O8-C9 -57°; C7-O8-C9-F10 -33°; C7-C13-N14-O15 -66°; C13-C17-N18-H27 -20°; hydrogen bond N18-H···O15 2.05 Å | 4.94 |
| 3 | C1-C2-N4-C5 -168°; C6-C7-O8-C9 -82°; C7-O8-C9-F10 -101°; C7-C13-N14-O15 -54°; C13-C17-N18-H27 -28°; hydrogen bond N18-H···O15 2.07 Å | 6.55 |
| 4 | C1-C2-N4-C5 -170°; C6-C7-O8-C9 -58°; C7-O8-C9-F10 -32°; C7-C13-N14-O15 53°; C13-C17-N18-H27 70° | 9.08 |
| 5 | C1-C2-N4-C5 -174°; C6-C7-O8-C9 55°; C7-O8-C9-F10 -92°; C7-C13-N14-O15 -127°; C13-C17-N18-H27 33°; hydrogen bond N18-H···O15 2.27 Å | 10.46 |

CN(C)CNc1nscc1CN:

| conformer | shape | energy above the lowest (kJ/mol) |
| --- | --- | --- |
| 1 | C1-N2-C4-N5 62°; N2-C4-N5-C6 106°; C4-N5-C6-N7 -10°; C9-C10-C11-N12 129°; C10-C11-N12-H25 178°; hydrogen bond N5-H···N12 2.18 Å | 0.00 |
| 2 | C1-N2-C4-N5 -68°; N2-C4-N5-C6 98°; C4-N5-C6-N7 12°; C9-C10-C11-N12 -129°; C10-C11-N12-H25 -177°; hydrogen bond N5-H···N12 2.20 Å | 2.74 |
| 3 | C1-N2-C4-N5 167°; N2-C4-N5-C6 175°; C4-N5-C6-N7 -11°; C9-C10-C11-N12 126°; C10-C11-N12-H25 -66°; hydrogen bond N5-H···N12 2.25 Å | 3.04 |
| 4 | C1-N2-C4-N5 64°; N2-C4-N5-C6 165°; C4-N5-C6-N7 -11°; C9-C10-C11-N12 128°; C10-C11-N12-H25 -65°; hydrogen bond N5-H···N12 2.20 Å | 4.97 |
| 5 | C1-N2-C4-N5 65°; N2-C4-N5-C6 175°; C4-N5-C6-N7 -12°; C9-C10-C11-N12 128°; C10-C11-N12-H25 -66°; hydrogen bond N5-H···N12 2.19 Å | 5.47 |

C=C/C=C\N[C@@H](S)C=C:

| conformer | shape | energy above the lowest (kJ/mol) |
| --- | --- | --- |
| 1 | C1-C2-C3-C4 -177°; C3-C4-N5-C6 -145°; C4-N5-C6-S7 72°; N5-C6-S7-H17 -51°; N5-C6-C8-C9 -126° | 0.00 |
| 2 | C1-C2-C3-C4 180°; C3-C4-N5-C6 -156°; C4-N5-C6-S7 161°; N5-C6-S7-H17 73°; N5-C6-C8-C9 -12° | 2.20 |
| 3 | C1-C2-C3-C4 179°; C3-C4-N5-C6 148°; C4-N5-C6-S7 62°; N5-C6-S7-H17 67°; N5-C6-C8-C9 -16° | 4.84 |
| 4 | C1-C2-C3-C4 179°; C3-C4-N5-C6 153°; C4-N5-C6-S7 174°; N5-C6-S7-H17 -51°; N5-C6-C8-C9 121° | 5.00 |
| 5 | C1-C2-C3-C4 180°; C3-C4-N5-C6 155°; C4-N5-C6-S7 74°; N5-C6-S7-H17 -168°; N5-C6-C8-C9 125° | 7.61 |

NS(=O)(=O)CC(=O)Nc1ccccc1B(O)O:

| conformer | shape | energy above the lowest (kJ/mol) |
| --- | --- | --- |
| 1 | H18-N1-S2-O3 180°; N1-S2-C5-C6 -49°; S2-C5-C6-O7 141°; C5-C6-N8-C9 179°; C6-N8-C9-C10 34°; hydrogen bond N1-H···O16 2.05 Å; hydrogen bond N8-H···O3 2.05 Å | 0.00 |
| 2 | H18-N1-S2-O3 131°; N1-S2-C5-C6 51°; S2-C5-C6-O7 -117°; C5-C6-N8-C9 179°; C6-N8-C9-C10 -3°; hydrogen bond N8-H···O17 1.92 Å | 2.68 |
| 3 | H18-N1-S2-O3 131°; N1-S2-C5-C6 -50°; S2-C5-C6-O7 120°; C5-C6-N8-C9 180°; C6-N8-C9-C10 0°; hydrogen bond N8-H···O3 2.29 Å; hydrogen bond N8-H···O16 1.90 Å | 11.17 |
| 4 | H18-N1-S2-O3 130°; N1-S2-C5-C6 -177°; S2-C5-C6-O7 108°; C5-C6-N8-C9 171°; C6-N8-C9-C10 14°; hydrogen bond N8-H···O17 2.28 Å; hydrogen bond O17-H···O4 1.95 Å | 11.93 |
| 5 | H18-N1-S2-O3 -46°; N1-S2-C5-C6 171°; S2-C5-C6-O7 -123°; C5-C6-N8-C9 179°; C6-N8-C9-C10 -2°; hydrogen bond N8-H···O17 1.90 Å | 21.15 |